Bond strengths (computed, gas phase, 298.15 K, from a machine-learned potential, ±0.02 eV)

O=CC=CC=CF:

bond	radicals formed	bond dissociation enthalpy (eV)
C-H	O=[C]C=CC=CF + hydrogen atom, [H]	3.928
C-C	formyl radical, [CH]=O + [CH]=CC=CF	4.278
C-H	O=CC=[C]C=CF + hydrogen atom, [H]	4.505
C-H	O=CC=C[C]=CF + hydrogen atom, [H]	4.526
C-H	O=C[C]=CC=CF + hydrogen atom, [H]	4.918
C-H	O=CC=CC=[C]F + hydrogen atom, [H]	4.918
C-C	[CH]=CC=O + [CH]=CF	5.263
C-F	[CH]=CC=CC=O + fluorine atom, [F]	5.399

O=Cc1cncc(OC2CC3(F)CCCC23)c1:

bond	radicals formed	bond dissociation enthalpy (eV)
C-O	[O]c1cncc(C=O)c1 + FC12C[CH]C1CCC2	3.168
C-H	O=[C]c1cncc(OC2CC3(F)CCCC23)c1 + hydrogen atom, [H]	3.972
C-H	O=Cc1cncc(O[C]2CC3(F)CCCC23)c1 + hydrogen atom, [H]	4.235
C-H	O=Cc1cncc(OC2CC3(F)CC[CH]C23)c1 + hydrogen atom, [H]	4.254
C-H	O=Cc1cncc(OC2CC3(F)C[CH]CC23)c1 + hydrogen atom, [H]	4.289
C-H	O=Cc1cncc(OC2CC3(F)[CH]CCC23)c1 + hydrogen atom, [H]	4.291
C-C	formyl radical, [CH]=O + FC12CCCC1C(Oc1c[c]cnc1)C2	4.304
C-O	O=Cc1c[c]cnc1 + [O]C1CC2(F)CCCC12	4.392
C-H	O=Cc1cncc(OC2[CH]C3(F)CCCC23)c1 + hydrogen atom, [H]	4.426
C-H	O=Cc1cncc(OC2CC3(F)CCC[C]23)c1 + hydrogen atom, [H]	4.573
C-H	O=Cc1cn[c]c(OC2CC3(F)CCCC23)c1 + hydrogen atom, [H]	4.629
C-H	O=Cc1[c]ncc(OC2CC3(F)CCCC23)c1 + hydrogen atom, [H]	4.714
C-H	O=Cc1[c]c(OC2CC3(F)CCCC23)cnc1 + hydrogen atom, [H]	4.943
C-F	O=Cc1cncc(OC2C[C]3CCCC32)c1 + fluorine atom, [F]	5.202